**Reaction enthalpies from bond strengths (calculated, gas phase, 298.15 K, bond dissociation enthalpies in kJ/mol, ±2 kJ/mol)**

Oc1cccc(O)n1 + water, O → hydrogen peroxide, OO + 2-hydroxypyridine, Oc1ccccn1
Broken: O-C in Oc1cccc(O)n1 482.2, O-H in water, O 496.4
Formed: O-O in hydrogen peroxide, OO 209.5, C-H in 2-hydroxypyridine, Oc1ccccn1 454.1
ΔH = 978.6 - 663.6 = 315.0 kJ/mol

Sc1cccc(Cl)n1 + hydrogen fluoride, F → Fc1ccc(S)nc1Cl + hydrogen, [H][H]
Broken: C-H in Sc1cccc(Cl)n1 483.1, F-H in hydrogen fluoride, F 570.3
Formed: C-F in Fc1ccc(S)nc1Cl 521.7, H-H in hydrogen, [H][H] 435.4
ΔH = 1053.4 - 957.1 = 96.3 kJ/mol

C#Cc1ccc(C)cn1 + hydrogen chloride, Cl → C#Cc1ccc(CCl)cn1 + hydrogen, [H][H]
Broken: C-H in C#Cc1ccc(C)cn1 371.7, Cl-H in hydrogen chloride, Cl 431.1
Formed: C-Cl in C#Cc1ccc(CCl)cn1 292.9, H-H in hydrogen, [H][H] 435.4
ΔH = 802.8 - 728.3 = 74.5 kJ/mol

C#Cc1ccc(F)nc1 + chlorine, ClCl → C#Cc1ccc(F)nc1Cl + hydrogen chloride, Cl
Broken: C-H in C#Cc1ccc(F)nc1 459.3, Cl-Cl in chlorine, ClCl 242.0
Formed: C-Cl in C#Cc1ccc(F)nc1Cl 390.4, H-Cl in hydrogen chloride, Cl 431.1
ΔH = 701.3 - 821.5 = -120.2 kJ/mol

C#Cc1ccc(O)nc1 + methane, C → methanol, CO + 3-ethynylpyridine, C#Cc1cccnc1
Broken: O-C in C#Cc1ccc(O)nc1 483.8, C-H in methane, C 438.0
Formed: O-C in methanol, CO 384.1, C-H in 3-ethynylpyridine, C#Cc1cccnc1 450.9
ΔH = 921.8 - 835.0 = 86.8 kJ/mol

C=Cc1ccc(F)cn1 + hydrogen fluoride, F → Fc1ccc(F)nc1 + ethylene, C=C
Broken: C-C in C=Cc1ccc(F)cn1 474.3, F-H in hydrogen fluoride, F 570.3
Formed: C-F in Fc1ccc(F)nc1 527.6, C-H in ethylene, C=C 462.1
ΔH = 1044.6 - 989.7 = 54.9 kJ/mol